Electron affinities of radicals (calculated, isolated molecules, 298.15 K, ±2 kJ/mol)

| radical | anion | electron affinity (kJ/mol) |
| --- | --- | --- |
| CCCC([O])CC(C)=O | CCCC([O-])CC(C)=O | 241 |
| CCCC(O)[CH]C(C)=O | CCCC(O)[CH-]C(C)=O | 213 |
| [CH2]C(=O)CC(O)CCC | [CH2-]C(=O)CC(O)CCC | 223 |
| CCCC([O])CC(C)C | CCCC([O-])CC(C)C | 202 |
| CCCC([O])CC=[N+]=[N-] | CCCC([O-])CC=[N+]=[N-] | 228 |